Enthalpies of isomers, calculated (isolated molecules, 298.15 K, from a machine-learned potential, ±0.008 eV):

C8H11Br:

{"isomer": "C=C(C)/C=C\\[C@@H]1C[C@@H]1Br", "enthalpy_above_the_lowest_of_these_ev": 0.156}
{"isomer": "C=C(C)/C=C\\[C@@H]1C[C@H]1Br", "enthalpy_above_the_lowest_of_these_ev": 0.112}
{"isomer": "C=C(C)/C=C/[C@@H]1C[C@@H]1Br", "enthalpy_above_the_lowest_of_these_ev": 0.038}
{"isomer": "C=C(C)/C=C/[C@@H]1C[C@H]1Br", "enthalpy_above_the_lowest_of_these_ev": 0.000}

C7H10O:

{"isomer": "C#C/C(C)=C/COC", "enthalpy_above_the_lowest_of_these_ev": 0.082}
{"isomer": "C#C/C(C)=C\\COC", "enthalpy_above_the_lowest_of_these_ev": 0.000}